## Conformers, computed (isolated molecules, atoms numbered as in the SMILES, hydrogens last, ±0.4 kJ/mol)

### C(=C/[C@@H]1CCC[C@@H]2CNc3[nH]cnc3C[C@H]21)/c1ccccc1

| conformer | shape | relative energy (kJ/mol) |
| --- | --- | --- |
| 1 | C1-C2-C3-C4 -109°; C2-C1-C17-C18 44°; C2 on C3 equatorial; C8 on C7 equatorial; C15 on C16 equatorial | 0.00 |
| 2 | C1-C2-C3-C4 86°; C2-C1-C17-C18 -78°; C2 on C3 equatorial; C8 on C7 equatorial; C15 on C16 equatorial | 10.04 |
| 3 | C1-C2-C3-C4 -110°; C2-C1-C17-C18 43°; C2 on C3 equatorial; C8 on C7 equatorial; C15 on C16 equatorial | 12.13 |
| 4 | C1-C2-C3-C4 -113°; C2-C1-C17-C18 135°; C2 on C3 equatorial; C8 on C7 equatorial; C15 on C16 equatorial | 12.84 |
| 5 | C1-C2-C3-C4 83°; C2-C1-C17-C18 101°; C2 on C3 equatorial; C8 on C7 equatorial; C15 on C16 equatorial | 19.26 |

### C(=C/[C@@H]1CCC[C@H]2CNc3[nH]cnc3C[C@H]21)/c1ccccc1

| conformer | shape | relative energy (kJ/mol) |
| --- | --- | --- |
| 1 | C1-C2-C3-C4 -115°; C2-C1-C17-C18 48° | 0.00 |
| 2 | C1-C2-C3-C4 -122°; C2-C1-C17-C18 -130° | 0.23 |
| 3 | C1-C2-C3-C4 -103°; C2-C1-C17-C18 -51° | 1.59 |
| 4 | C1-C2-C3-C4 -101°; C2-C1-C17-C18 124° | 4.90 |
| 5 | C1-C2-C3-C4 -110°; C2-C1-C17-C18 43° | 7.37 |

### C(=C\C1CCCCC1)/c1nnc[nH]1

| conformer | shape | relative energy (kJ/mol) |
| --- | --- | --- |
| 1 | C1-C2-C3-C4 119°; C2-C1-C9-N10 -180°; C2 on C3 equatorial | 0.00 |
| 2 | C1-C2-C3-C4 -1°; C2-C1-C9-N10 -178°; C2 on C3 equatorial | 1.46 |
| 3 | C1-C2-C3-C4 -119°; C2-C1-C9-N10 0°; C2 on C3 equatorial | 2.96 |
| 4 | C1-C2-C3-C4 5°; C2-C1-C9-N10 1°; C2 on C3 equatorial | 4.19 |
| 5 | C1-C2-C3-C4 -121°; C2-C1-C9-N10 -180° | 25.40 |

### C(=C/C1CCCCC1)/c1nnno1

| conformer | shape | relative energy (kJ/mol) |
| --- | --- | --- |
| 1 | C1-C2-C3-C4 101°; C2-C1-C9-N10 174°; C2 on C3 equatorial | 0.00 |
| 2 | C1-C2-C3-C4 -63°; C2-C1-C9-N10 -1°; C2 on C3 equatorial | 13.84 |
| 3 | C1-C2-C3-C4 4°; C2-C1-C9-N10 59°; C2 on C3 equatorial | 22.92 |
| 4 | C1-C2-C3-C4 -96°; C2-C1-C9-N10 -174° | 26.10 |

### C(=C/[C@@H]1CCCC[C@H]2CCC[C@@H]21)/c1nnon1

| conformer | shape | relative energy (kJ/mol) |
| --- | --- | --- |
| 1 | C1-C2-C3-C4 -95°; C2-C1-C13-N14 -164° | 0.00 |
| 2 | C1-C2-C3-C4 -98°; C2-C1-C13-N14 12° | 1.44 |
| 3 | C1-C2-C3-C4 -133°; C2-C1-C13-N14 -5° | 5.76 |
| 4 | C1-C2-C3-C4 -129°; C2-C1-C13-N14 -2° | 9.38 |
| 5 | C1-C2-C3-C4 -141°; C2-C1-C13-N14 -9° | 11.57 |

### C(=C/[C@@H]1CCCC[C@H]2CCC[C@H]21)/c1nnon1

| conformer | shape | relative energy (kJ/mol) |
| --- | --- | --- |
| 1 | C1-C2-C3-C4 -123°; C2-C1-C13-N14 2° | 0.00 |
| 2 | C1-C2-C3-C4 -119°; C2-C1-C13-N14 -3° | 1.92 |
| 3 | C1-C2-C3-C4 -107°; C2-C1-C13-N14 9° | 1.98 |
| 4 | C1-C2-C3-C4 -108°; C2-C1-C13-N14 12° | 10.15 |
| 5 | C1-C2-C3-C4 -93°; C2-C1-C13-N14 -167° | 10.90 |